Bond strengths, calculated (isolated molecules, 298.15 K, from a machine-learned potential, ±0.5 kcal/mol)

**CN=CCOC(F)(F)F**

bond: radicals formed | bond dissociation enthalpy (kcal/mol)
- C-N: [CH3] + [N]=CCOC(F)(F)F | 76.5
- C-C: [CH]=NC + [CH2]OC(F)(F)F | 88.8
- C-O: [CH2]C=NC + [O]C(F)(F)F | 85.5
- C-O: CN=CC[O] + F[C](F)F | 104.1
- C-F: CN=CCO[C](F)F + [F] | 128.1
- C-H: [CH2]N=CCOC(F)(F)F + [H] | 89.2
- C-H: CN=[C]COC(F)(F)F + [H] | 98.2
- C-H: CN=C[CH]OC(F)(F)F + [H] | 87.1

**CN=CCOc1ccccc1**

- C-N: [CH3] + [N]=CCOc1ccccc1 | 75.5
- C-C: [CH]=NC + [CH2]Oc1ccccc1 | 86.7
- C-O: [CH2]C=NC + [O]c1ccccc1 | 54.4
- C-O: CN=CC[O] + [c]1ccccc1 | 101.7
- C-H: [CH2]N=CCOc1ccccc1 + [H] | 88.8
- C-H: CN=[C]COc1ccccc1 + [H] | 98.0
- C-H: CN=C[CH]Oc1ccccc1 + [H] | 84.4
- C-H: CN=CCOc1[c]cccc1 + [H] | 113.0
- C-H: CN=CCOc1c[c]ccc1 + [H] | 112.6
- C-H: CN=CCOc1cc[c]cc1 + [H] | 113.6